**Enthalpies of isomers of C10H10ClNO2 (calculated, isolated molecules, 298.15 K, from a machine-learned potential, ±0.01 eV)**

isomer: ΔH relative to the lowest isomer listed (eV)
O=C1N[C@@H](Oc2ccccc2)[C@H]1CCl: 0.022
O=C1N[C@@H](Oc2ccccc2)[C@@H]1CCl: 0.000